Computed vibrations (gas phase, harmonic)

c1cc2c(c(O[C@@H]3CSC[C@@H]4NCCCC[C@@H]43)c1)CC2, C17H23NOS

Harmonic vibrations (cm^-1): 26, 39, 53, 64, 117, 150, 176, 186, 207, 212, 233, 246, 260, 283, 302, 317, 336, 364, 414, 441, 452, 483, 517, 550, 564, 588, 603, 608, 633, 693, 707, 726, 769, 774, 798, 801, 811, 821, 854, 856, 890, 895, 913, 916, 930, 950, 967, 981, 990, 1020, 1039, 1042, 1058, 1068, 1080, 1100, 1102, 1114, 1139, 1148, 1159, 1175, 1182, 1195, 1199, 1214, 1219, 1225, 1238, 1243, 1255, 1271, 1279, 1290, 1296, 1308, 1320, 1334, 1358, 1366, 1371, 1378, 1389, 1391, 1404, 1414, 1434, 1466, 1469, 1472, 1482, 1488, 1492, 1493, 1500, 1508, 1511, 1521, 1634, 1654, 2928, 2954, 3035, 3039, 3046, 3052, 3052, 3054, 3055, 3066, 3067, 3070, 3082, 3091, 3102, 3107, 3110, 3122, 3126, 3180, 3197, 3206, 3541
Zero-point energy: 234.8 kcal/mol
Entropy at 298.15 K (vibrations below 60 cm^-1 counted as 60): 556.0 J/(mol K)
Rotational constants (GHz): 0.463, 0.236, 0.207

c1cc2c(c(O[C@@H]3CSC[C@@H]4NCCCC[C@H]43)c1)CC2, C17H23NOS

Harmonic vibrations (cm^-1): 26, 37, 53, 94, 113, 132, 155, 169, 186, 211, 243, 250, 254, 295, 322, 338, 362, 378, 413, 465, 482, 495, 508, 528, 540, 557, 602, 622, 644, 700, 707, 721, 772, 774, 778, 798, 799, 844, 848, 864, 871, 895, 907, 918, 927, 966, 982, 988, 1008, 1025, 1042, 1056, 1060, 1077, 1081, 1093, 1100, 1117, 1135, 1155, 1163, 1179, 1185, 1198, 1201, 1213, 1220, 1223, 1226, 1256, 1263, 1277, 1282, 1291, 1296, 1304, 1321, 1331, 1361, 1374, 1375, 1380, 1390, 1400, 1401, 1406, 1436, 1463, 1470, 1471, 1482, 1488, 1492, 1494, 1498, 1501, 1509, 1512, 1633, 1656, 2928, 2935, 3008, 3023, 3027, 3038, 3041, 3049, 3052, 3055, 3068, 3069, 3073, 3079, 3089, 3093, 3103, 3111, 3123, 3182, 3199, 3207, 3523
Zero-point energy: 234.7 kcal/mol
Entropy at 298.15 K (vibrations below 60 cm^-1 counted as 60): 555.3 J/(mol K)
Rotational constants (GHz): 0.553, 0.190, 0.170

c1cc2c(c(O[C@@H]3CSC[C@H]4NCCCC[C@@H]43)c1)CC2, C17H23NOS

Harmonic vibrations (cm^-1): 7, 29, 54, 81, 112, 132, 147, 180, 197, 204, 209, 262, 272, 291, 314, 325, 352, 370, 395, 460, 481, 489, 500, 518, 548, 558, 594, 640, 654, 683, 700, 724, 755, 778, 794, 795, 814, 821, 843, 846, 858, 894, 902, 914, 924, 939, 964, 977, 1006, 1026, 1045, 1045, 1054, 1066, 1074, 1090, 1096, 1111, 1116, 1139, 1158, 1160, 1180, 1183, 1190, 1211, 1218, 1230, 1247, 1250, 1256, 1266, 1274, 1286, 1288, 1317, 1327, 1330, 1360, 1367, 1372, 1379, 1387, 1392, 1398, 1408, 1414, 1460, 1469, 1471, 1474, 1480, 1491, 1491, 1498, 1506, 1512, 1514, 1642, 1653, 2992, 3001, 3008, 3013, 3027, 3027, 3032, 3040, 3058, 3065, 3066, 3069, 3071, 3071, 3076, 3104, 3116, 3118, 3130, 3176, 3192, 3202, 3553
Zero-point energy: 234.3 kcal/mol
Entropy at 298.15 K (vibrations below 60 cm^-1 counted as 60): 557.9 J/(mol K)
Rotational constants (GHz): 0.626, 0.187, 0.169

N#C[C@@H](C[SiH3])Cc1ccccc1, C10H13NSi

Harmonic vibrations (cm^-1): 32, 48, 57, 82, 118, 138, 182, 222, 250, 343, 359, 411, 462, 507, 533, 544, 604, 620, 629, 712, 757, 760, 810, 837, 860, 884, 933, 944, 956, 962, 970, 989, 1007, 1019, 1033, 1050, 1087, 1102, 1146, 1174, 1200, 1213, 1236, 1262, 1308, 1331, 1347, 1367, 1381, 1455, 1488, 1494, 1534, 1633, 1655, 2246, 2258, 2270, 2288, 3032, 3042, 3051, 3088, 3101, 3167, 3174, 3189, 3198, 3211
Zero-point energy: 124.9 kcal/mol
Entropy at 298.15 K (vibrations below 60 cm^-1 counted as 60): 469.7 J/(mol K)
Rotational constants (GHz): 1.365, 0.437, 0.381

CC(C)[C@@H]1CCC[C@H]2CC[C@@H]21, C11H20

Harmonic vibrations (cm^-1): 78, 116, 166, 204, 235, 249, 282, 307, 352, 359, 382, 400, 431, 466, 558, 577, 670, 754, 801, 814, 850, 881, 911, 916, 925, 931, 970, 972, 991, 1005, 1019, 1074, 1080, 1096, 1118, 1138, 1167, 1180, 1192, 1201, 1211, 1240, 1250, 1260, 1263, 1292, 1305, 1316, 1321, 1349, 1355, 1371, 1379, 1397, 1403, 1414, 1420, 1430, 1488, 1490, 1491, 1497, 1500, 1505, 1510, 1512, 1523, 2988, 2998, 3010, 3017, 3021, 3024, 3024, 3027, 3032, 3056, 3062, 3070, 3076, 3085, 3094, 3100, 3114, 3114, 3123, 3129
Zero-point energy: 182.2 kcal/mol
Entropy at 298.15 K (vibrations below 60 cm^-1 counted as 60): 416.6 J/(mol K)
Rotational constants (GHz): 1.472, 0.996, 0.687

CC(C)[C@@H]1CCC[C@H]2CC[C@H]21, C11H20

Harmonic vibrations (cm^-1): 78, 93, 172, 184, 215, 236, 258, 271, 301, 350, 382, 430, 451, 462, 555, 612, 637, 757, 788, 838, 872, 892, 911, 915, 930, 945, 956, 974, 982, 994, 1041, 1050, 1065, 1080, 1101, 1137, 1159, 1171, 1196, 1219, 1225, 1241, 1248, 1262, 1263, 1278, 1303, 1322, 1330, 1353, 1364, 1370, 1381, 1398, 1400, 1408, 1410, 1423, 1483, 1485, 1492, 1493, 1501, 1507, 1508, 1513, 1516, 2983, 3004, 3014, 3017, 3023, 3028, 3033, 3044, 3051, 3060, 3061, 3064, 3072, 3077, 3101, 3105, 3106, 3106, 3112, 3122
Zero-point energy: 182.0 kcal/mol
Entropy at 298.15 K (vibrations below 60 cm^-1 counted as 60): 422.1 J/(mol K)
Rotational constants (GHz): 1.656, 0.845, 0.694